Heats of reaction (calculated, gas phase, 298.15 K, ±2 kJ/mol)

| reaction | type | ΔH (kJ/mol) |
| --- | --- | --- |
| CC(O)CCN + O=C=O → NCCC(O)CC(=O)O | reverse of the loss of carbon dioxide | 22.4 |
| NCC=CCC(=O)O + O → NCCC(O)CC(=O)O | reverse of the loss of water | -60.5 |
| NCCC=CC(=O)O + O → NCCC(O)CC(=O)O | reverse of the loss of water | -55.7 |
| CCC(O)CCN + O=CO → NCCC(O)CC(=O)O + C | reverse of the exchange of groups with methane | -46.7 |
| NCC(Cl)C(O)CC(F)(F)F + Cl → NCCC(O)CC(F)(F)F + ClCl | reverse of the chlorination of a saturated carbon | 124.2 |
| NCCC(O)(Cl)CC(F)(F)F + Cl → NCCC(O)CC(F)(F)F + ClCl | reverse of the chlorination of a saturated carbon | 142.8 |
| CC(O)CC(F)(F)F + CCN → NCCC(O)CC(F)(F)F + C | reverse of the exchange of groups with methane | -18.5 |
| NCC=CCC(F)(F)F + O → NCCC(O)CC(F)(F)F | reverse of the loss of water | -50.9 |
| CCC(O)CC1CC1 + CN → NCCC(O)CC1CC1 + C | reverse of the exchange of groups with methane | -27.5 |
| CC(O)CC1CC1 + CCN → NCCC(O)CC1CC1 + C | reverse of the exchange of groups with methane | -19.5 |
| CC(C)CC(O)CCN → NCCC(O)CC1CC1 + [H][H] | reverse of the opening of the three-membered ring with hydrogen | 152.1 |
| NCCC=CC1CC1 + O → NCCC(O)CC1CC1 | reverse of the loss of water | -49.9 |
| CC(O)CCN + CF → NCCC(O)CF + C | reverse of the exchange of groups with methane | -23.3 |
| NCCC(O)C(F)Cl + Cl → NCCC(O)CF + ClCl | reverse of the chlorination of a saturated carbon | 129.1 |
| NCCC=CF + O → NCCC(O)CF | reverse of the loss of water | -54.9 |
| NCCC(=O)CF + [H][H] → NCCC(O)CF | reverse of the loss of hydrogen from the alcohol | -79.7 |
| NC=CCCN + O → NCCC(O)CN | reverse of the loss of water | -31.7 |
| NCC(O)C(Cl)CN + Cl → NCCC(O)CN + ClCl | reverse of the chlorination of a saturated carbon | 125.0 |
| NCCC(=O)CN + [H][H] → NCCC(O)CN | reverse of the loss of hydrogen from the alcohol | -66.0 |
| NCC=CCN + O → NCCC(O)CN | reverse of the loss of water | -61.3 |
| NCCC=COO + O → NCCC(O)COO | reverse of the loss of water | -54.9 |
| NCC(Cl)C(O)COO + Cl → NCCC(O)COO + ClCl | reverse of the chlorination of a saturated carbon | 123.2 |
| NCCC(=O)COO + [H][H] → NCCC(O)COO | reverse of the loss of hydrogen from the alcohol | -66.0 |
| CCCN + OCCOO → NCCC(O)COO + C | reverse of the exchange of groups with methane | -36.9 |